# Tautomeric equilibria (computed, isolated molecules, 298.15 K, from a machine-learned potential, ±1.6 kJ/mol)

tautomer A	tautomer B	ΔH (A to B) (kJ/mol)	ΔG (A to B) (kJ/mol)	B at equilibrium (%)
CN(C)CC(=O)N=[N+]=[N-]	CN(C)C=C(O)N=[N+]=[N-]	62.2	62.2	<1
CSCC(=O)N=[N+]=[N-]	CSC=C(O)N=[N+]=[N-]	61.7	62.3	<1